Conformers (calculated, isolated molecules, atoms numbered as in the SMILES, hydrogens last, machine-learned potential, ±0.1 kcal/mol):

**CC[C@@H]1CN[C@](CN)(C(=O)OC)[C@@H](NC(=O)c2nnno2)C[C@@H]1Cl**

{"conformer": "1", "shape": "C1-C2-C3-C4 -178°; N5-C6-C7-N8 -56°; C6-C7-N8-H36 59°; N5-C6-C9-O10 -15°; C6-C9-O11-C12 173°", "energy_above_the_lowest_kcal_per_mol": 0.00}
{"conformer": "2", "shape": "C1-C2-C3-C4 -75°; N5-C6-C7-N8 -57°; C6-C7-N8-H36 -83°; N5-C6-C9-O10 -167°; C6-C9-O11-C12 178°", "energy_above_the_lowest_kcal_per_mol": 0.17}
{"conformer": "3", "shape": "C1-C2-C3-C4 -74°; N5-C6-C7-N8 -161°; C6-C7-N8-H36 98°; N5-C6-C9-O10 -116°; C6-C9-O11-C12 -179°", "energy_above_the_lowest_kcal_per_mol": 1.23}
{"conformer": "4", "shape": "C1-C2-C3-C4 -73°; N5-C6-C7-N8 174°; C6-C7-N8-H36 56°; N5-C6-C9-O10 23°; C6-C9-O11-C12 -177°", "energy_above_the_lowest_kcal_per_mol": 3.32}
{"conformer": "5", "shape": "C1-C2-C3-C4 -60°; N5-C6-C7-N8 -50°; C6-C7-N8-H36 170°; N5-C6-C9-O10 42°; C6-C9-O11-C12 -176°; hydrogen bond N5-H···N8 2.18 Å", "energy_above_the_lowest_kcal_per_mol": 3.55}

**c1ccc2c3c(ccc2c1)CNCC3**

{"conformer": "1", "shape": "differs in other angles", "energy_above_the_lowest_kcal_per_mol": 0.00}
{"conformer": "2", "shape": "differs in other angles", "energy_above_the_lowest_kcal_per_mol": 0.02}